Electron affinities of radicals (calculated, gas phase, 298.15 K, from a machine-learned potential, ±0.6 kcal/mol):

radical: anion; electron affinity (kcal/mol)
Cc1cccc(O[CH]S(C)(=O)=O)c1: Cc1cccc(O[CH-]S(C)(=O)=O)c1; 49.9
[CH2]S(=O)(=O)COc1cccc(C)c1: [CH2-]S(=O)(=O)COc1cccc(C)c1; 58.5
Cc1cccc(OC[S])c1: Cc1cccc(OC[S-])c1; 57.9